Conformers of CC#CC#CCC(F)F, computed (isolated molecules, atoms numbered as in the SMILES, hydrogens last, ±0.1 kcal/mol)

conformer,shape,energy above the lowest (kcal/mol)
1,C5-C6-C7-F8 176°,0.00
2,C5-C6-C7-F8 -60°,1.14